**Bond strengths (calculated, gas phase, 298.15 K, ±0.6 kcal/mol)**

C#Cc1cc(OC)cc(C(F)(F)F)c1:

bond: radicals formed | bond dissociation enthalpy (kcal/mol)
C-C: [C]#C + COc1c[c]cc(C(F)(F)F)c1 | 139.4
C-H: [C]#Cc1cc(OC)cc(C(F)(F)F)c1 + [H] | 131.6
C-F: C#Cc1cc(OC)cc([C](F)F)c1 + [F] | 119.1
C-H: C#Cc1[c]c(C(F)(F)F)cc(OC)c1 + [H] | 116.4
C-H: C#Cc1[c]c(OC)cc(C(F)(F)F)c1 + [H] | 114.3
C-H: C#Cc1cc(OC)[c]c(C(F)(F)F)c1 + [H] | 114.3
C-C: C#Cc1c[c]cc(OC)c1 + F[C](F)F | 110.2
C-O: C#Cc1c[c]cc(C(F)(F)F)c1 + C[O] | 102.7
C-H: C#Cc1cc(O[CH2])cc(C(F)(F)F)c1 + [H] | 98.3
C-O: C#Cc1cc([O])cc(C(F)(F)F)c1 + [CH3] | 67.9

C#Cc1cc(S)cc(N(C)C)c1:

C-C: [C]#C + CN(C)c1c[c]cc(S)c1 | 139.3
C-H: [C]#Cc1cc(S)cc(N(C)C)c1 + [H] | 130.3
C-H: C#Cc1[c]c(S)cc(N(C)C)c1 + [H] | 115.2
C-H: C#Cc1[c]c(N(C)C)cc(S)c1 + [H] | 113.2
C-H: C#Cc1cc(S)[c]c(N(C)C)c1 + [H] | 111.8
C-N: C#Cc1c[c]cc(S)c1 + C[N]C | 95.4
C-H: C#Cc1cc(S)cc(N([CH2])C)c1 + [H] | 90.5
C-S: C#Cc1c[c]cc(N(C)C)c1 + [SH] | 87.7
S-H: C#Cc1cc([S])cc(N(C)C)c1 + [H] | 80.6
C-N: C#Cc1cc(S)cc([N]C)c1 + [CH3] | 71.1

C#Cc1cc(SC)cc(C(C)C)c1:

C-C: [C]#C + CSc1c[c]cc(C(C)C)c1 | 139.5
C-H: [C]#Cc1cc(SC)cc(C(C)C)c1 + [H] | 130.2
C-H: C#Cc1[c]c(C(C)C)cc(SC)c1 + [H] | 113.9
C-H: C#Cc1[c]c(SC)cc(C(C)C)c1 + [H] | 113.7
C-H: C#Cc1cc(SC)[c]c(C(C)C)c1 + [H] | 112.9
C-H: C#Cc1cc(SC)cc(C([CH2])C)c1 + [H] | 101.7
C-C: C#Cc1c[c]cc(SC)c1 + C[CH]C | 101.3
C-H: C#Cc1cc(S[CH2])cc(C(C)C)c1 + [H] | 94.1
C-H: C#Cc1cc(SC)cc([C](C)C)c1 + [H] | 87.1
C-S: C#Cc1c[c]cc(C(C)C)c1 + C[S] | 86.6
C-C: C#Cc1cc([CH]C)cc(SC)c1 + [CH3] | 77.0
C-S: C#Cc1cc([S])cc(C(C)C)c1 + [CH3] | 67.8